Conformers, computed (gas phase, atoms numbered as in the SMILES, hydrogens last, ±0.1 kcal/mol)

COCC(=O)C[Si](C)(C)C:

conformer: shape | energy above the lowest (kcal/mol)
1: C1-O2-C3-C4 -177°; O2-C3-C4-O5 -178°; C3-C4-C6-Si7 91°; C4-C6-Si7-C8 71° | 0.00
2: C1-O2-C3-C4 -73°; O2-C3-C4-O5 -4°; C3-C4-C6-Si7 -102°; C4-C6-Si7-C8 174° | 1.11
3: C1-O2-C3-C4 76°; O2-C3-C4-O5 -7°; C3-C4-C6-Si7 -101°; C4-C6-Si7-C8 55° | 1.16

COCC(=O)[S@](C)=O:

1: C1-O2-C3-C4 -76°; O2-C3-C4-O5 4°; C3-C4-S6-C7 123° | 0.00
2: C1-O2-C3-C4 76°; O2-C3-C4-O5 -1°; C3-C4-S6-C7 126° | 0.19
3: C1-O2-C3-C4 179°; O2-C3-C4-O5 2°; C3-C4-S6-C7 126° | 0.92
4: C1-O2-C3-C4 139°; O2-C3-C4-O5 113°; C3-C4-S6-C7 103° | 1.14

COCC(=O)[Si](C)(C)C:

1: C1-O2-C3-C4 180°; O2-C3-C4-O5 -179°; C3-C4-Si6-C7 -61° | 0.00
2: C1-O2-C3-C4 80°; O2-C3-C4-O5 -145°; C3-C4-Si6-C7 -80° | 0.64
3: C1-O2-C3-C4 73°; O2-C3-C4-O5 -2°; C3-C4-Si6-C7 -144° | 2.00
4: C1-O2-C3-C4 -180°; O2-C3-C4-O5 2°; C3-C4-Si6-C7 98° | 3.38

COCC(=O)c1ccc([N+](=O)[O-])cc1:

1: C1-O2-C3-C4 -67°; O2-C3-C4-O5 132°; C3-C4-C6-C7 -9°; C8-C9-N10-O11 -179° | 0.00
2: C1-O2-C3-C4 -176°; O2-C3-C4-O5 135°; C3-C4-C6-C7 -13°; C8-C9-N10-O11 179° | 0.73
3: C1-O2-C3-C4 -75°; O2-C3-C4-O5 1°; C3-C4-C6-C7 0°; C8-C9-N10-O11 -179° | 0.78

COCCC(=O)OC(F)(F)F:

1: C1-O2-C3-C4 174°; O2-C3-C4-C5 -70°; C3-C4-C5-O6 -27°; C4-C5-O7-C8 177°; C5-O7-C8-F9 62° | 0.00
2: C1-O2-C3-C4 180°; O2-C3-C4-C5 -180°; C3-C4-C5-O6 0°; C4-C5-O7-C8 -180°; C5-O7-C8-F9 62° | 0.22
3: C1-O2-C3-C4 -175°; O2-C3-C4-C5 57°; C3-C4-C5-O6 -131°; C4-C5-O7-C8 -179°; C5-O7-C8-F9 -63° | 0.29
4: C1-O2-C3-C4 69°; O2-C3-C4-C5 47°; C3-C4-C5-O6 -117°; C4-C5-O7-C8 -177°; C5-O7-C8-F9 178° | 1.27
5: C1-O2-C3-C4 -69°; O2-C3-C4-C5 86°; C3-C4-C5-O6 33°; C4-C5-O7-C8 -178°; C5-O7-C8-F9 180° | 1.71

COCCC(=O)c1ccc(OC)cc1:

1: C1-O2-C3-C4 -180°; O2-C3-C4-C5 180°; C3-C4-C5-O6 0°; C4-C5-C7-C8 179°; C9-C10-O11-C12 180° | 0.00
2: C1-O2-C3-C4 -180°; O2-C3-C4-C5 -180°; C3-C4-C5-O6 0°; C4-C5-C7-C8 180°; C9-C10-O11-C12 0° | 0.01
3: C1-O2-C3-C4 176°; O2-C3-C4-C5 -69°; C3-C4-C5-O6 -76°; C4-C5-C7-C8 -16°; C9-C10-O11-C12 0° | 0.61
4: C1-O2-C3-C4 177°; O2-C3-C4-C5 -68°; C3-C4-C5-O6 -76°; C4-C5-C7-C8 -16°; C9-C10-O11-C12 -179° | 0.64